# Effects of one substituent, computed (gas phase, 298.15 K, ±0.6 kcal/mol)

## Bond dissociation enthalpy

substituent,molecule,product,bond dissociation enthalpy (kcal/mol)
4-methoxyphenyl,COc1ccc(C(Br)Cc2ccccc2)cc1,COc1ccc([CH]Cc2ccccc2)cc1 + [Br],60.5
carboxy,O=C(O)C(Br)Cc1ccccc1,O=C(O)[CH]Cc1ccccc1 + [Br],62.6
bromo,BrC(Br)Cc1ccccc1,[Br] + Br[CH]Cc1ccccc1,66.3
H,BrCCc1ccccc1,[Br] + [CH2]Cc1ccccc1,71.8
hydroxymethyl,OCC(Br)Cc1ccccc1,OC[CH]Cc1ccccc1 + [Br],73.4

substituent,molecule,product,bond dissociation enthalpy (kcal/mol)
acetoxy,CC(=O)OC(O)NC(=O)c1ccccc1,CC(=O)OC(O)NC(=O)c1[c]cccc1 + [H],111.0
dimethylamino,CN(C)C(O)NC(=O)c1ccccc1,CN(C)C(O)NC(=O)c1[c]cccc1 + [H],111.1
amino,NC(O)NC(=O)c1ccccc1,NC(O)NC(=O)c1[c]cccc1 + [H],111.1
tert-butyl,CC(C)(C)C(O)NC(=O)c1ccccc1,CC(C)(C)C(O)NC(=O)c1[c]cccc1 + [H],111.1
methoxycarbonyl,COC(=O)C(O)NC(=O)c1ccccc1,COC(=O)C(O)NC(=O)c1[c]cccc1 + [H],111.6

## Deprotonation enthalpy

substituent,molecule,product,deprotonation enthalpy (kcal/mol)
cyano,N#Cc1ccc2nc(N)[nH]c2c1,N#Cc1ccc2nc(N)[n-]c2c1,327.4
mercapto,Nc1nc2ccc(S)cc2[nH]1,Nc1nc2ccc(S)cc2[n-]1,335.0
aminomethyl,NCc1ccc2nc(N)[nH]c2c1,NCc1ccc2nc(N)[n-]c2c1,338.0
cyclopropyl,Nc1nc2ccc(C3CC3)cc2[nH]1,Nc1nc2ccc(C3CC3)cc2[n-]1,340.3
H,Nc1nc2ccccc2[nH]1,Nc1nc2ccccc2[n-]1,340.3